Tautomers, calculated (isolated molecules, 298.15 K, machine-learned potential, ±0.4 kcal/mol)

tautomer A: tautomer B; ΔH (A to B) (kcal/mol); ΔG (A to B) (kcal/mol); B at equilibrium (%)
ONc1nccnn1: ON=c1nncc[nH]1; 10.1; 9.8; <1
ONc1nccnn1: O=NC1=NNC=CN1; 24.3; 24.4; <1
ONc1nccnn1: O=NC1=NC=CNN1; 36.8; 36.5; <1
ONc1nccnn1: ON=c1nccn[nH]1; 0.7; 0.5; 29
CC(=O)N1CCCNC1: C=C(O)N1CCCNC1; 23.9; 24.4; <1